Reaction energies (calculated, isolated molecules, 298.15 K, ±0.6 kcal/mol)

reaction	reaction enthalpy (kcal/mol)	ΔG (kcal/mol)	log10 K
SC=CCCl + hydrogen bromide (Br) -> SC=CCBr + hydrogen chloride (Cl)	-3.0	-2.6	1.9
C=CS + bromoethane (CCBr) -> SC=CCBr + methane (C)	-4.3	-2.4	1.8
C=CCC1=CC(Cl)CS1(=O)=O + hydrogen chloride (Cl) -> C=CCC1=CCCS1(=O)=O + chlorine (ClCl)	27.5	27.0	-19.8
O=S1(=O)CCC=C1CC1CC=CCC1 -> C=CCC1=CCCS1(=O)=O + 1,3-butadiene (C=CC=C)	41.1	25.7	-18.8
NCNCCO + hydrogen bromide (Br) -> OCCNCBr + ammonia (N)	-6.4	-7.7	5.6
O=CCNCBr + hydrogen ([H][H]) -> OCCNCBr	-18.1	-9.5	6.9
CN=C1C=CC=CC1C(F)F + water (O) -> O=C1C=CC=CC1C(F)F + methylamine (CN)	1.3	0.1	-0.1
O=C1C=CC(Cl)CC1C(F)F -> O=C1C=CC=CC1C(F)F + hydrogen chloride (Cl)	11.1	0.1	-0.1
ClCCCCCC1CC=CCC1 -> C=CCCCCCCl + 1,3-butadiene (C=CC=C)	39.3	24.3	-17.8
C=CCCCC + chloroethane (CCCl) -> C=CCCCCCCl + methane (C)	-2.8	-0.5	0.4